# Calculated conformers of C#C[C@H]1CC[C@H](S(C)(=O)=O)[C@H](NC(=O)[C@H]2CCOCCCN2)C1 (gas phase, atoms numbered as in the SMILES, hydrogens last, machine-learned potential, ±0.4 kJ/mol)

conformer: shape, relative energy (kJ/mol)
1: C5-C6-S7-C8 180°; C6-C11-N12-C13 103°; C11-N12-C13-O14 15°; N12-C13-C15-C16 -123°; C2 on C3 equatorial; S7 on C6 equatorial; N12 on C11 axial; hydrogen bond N12-H···N22 2.02 Å; hydrogen bond N22-H···O18 2.26 Å, 0.0
2: C5-C6-S7-C8 146°; C6-C11-N12-C13 79°; C11-N12-C13-O14 4°; N12-C13-C15-C16 -125°; C2 on C3 axial; S7 on C6 axial; N12 on C11 equatorial, 19.1
3: C5-C6-S7-C8 149°; C6-C11-N12-C13 77°; C11-N12-C13-O14 4°; N12-C13-C15-C16 -131°; C2 on C3 axial; S7 on C6 axial; N12 on C11 equatorial, 19.6
4: C5-C6-S7-C8 70°; C6-C11-N12-C13 138°; C11-N12-C13-O14 0°; N12-C13-C15-C16 62°; C2 on C3 axial; S7 on C6 axial; N12 on C11 equatorial; hydrogen bond N12-H···O10 2.00 Å; hydrogen bond N22-H···O14 2.13 Å, 29.4
5: C5-C6-S7-C8 63°; C6-C11-N12-C13 150°; C11-N12-C13-O14 0°; N12-C13-C15-C16 -147°; C2 on C3 axial; S7 on C6 axial; N12 on C11 equatorial; hydrogen bond N12-H···O9 2.06 Å, 32.6